# Bond strengths (computed, isolated molecules, 298.15 K, ±0.5 kcal/mol)

## CC(=O)NC1CCN(N(C)C)C(=O)C1

| bond | radicals formed | bond dissociation enthalpy (kcal/mol) |
| --- | --- | --- |
| N-N | CC(=O)NC1CC[N]C(=O)C1 + C[N]C | 67.9 |
| C-N | C[N]N1CCC(NC(C)=O)CC1=O + methyl radical, [CH3] | 70.1 |
| C-C | methyl radical, [CH3] + CN(C)N1CCC(N[C]=O)CC1=O | 88.5 |
| C-H | CC(=O)NC1C[CH]N(N(C)C)C(=O)C1 + hydrogen atom, [H] | 91.4 |
| C-H | CC(=O)NC1[CH]C(=O)N(N(C)C)CC1 + hydrogen atom, [H] | 94.9 |
| C-H | CC(=O)N[C]1CCN(N(C)C)C(=O)C1 + hydrogen atom, [H] | 95.2 |
| C-H | [CH2]N(C)N1CCC(NC(C)=O)CC1=O + hydrogen atom, [H] | 95.7 |
| C-N | CC([NH])=O + CN(C)N1CC[CH]CC1=O | 96.3 |
| C-N | acetyl radical, C[C]=O + CN(C)N1CCC([NH])CC1=O | 97.0 |
| C-H | [CH2]C(=O)NC1CCN(N(C)C)C(=O)C1 + hydrogen atom, [H] | 98.4 |
| C-H | CC(=O)NC1[CH]CN(N(C)C)C(=O)C1 + hydrogen atom, [H] | 100.8 |
| N-H | CC(=O)[N]C1CCN(N(C)C)C(=O)C1 + hydrogen atom, [H] | 107.8 |

## CC(=O)NC1CCN(N)C(=O)C1

| bond | radicals formed | bond dissociation enthalpy (kcal/mol) |
| --- | --- | --- |
| N-N | CC(=O)NC1CC[N]C(=O)C1 + amino radical, [NH2] | 74.6 |
| N-H | CC(=O)NC1CCN([NH])C(=O)C1 + hydrogen atom, [H] | 83.1 |
| C-C | methyl radical, [CH3] + NN1CCC(N[C]=O)CC1=O | 88.5 |
| C-H | CC(=O)NC1C[CH]N(N)C(=O)C1 + hydrogen atom, [H] | 91.3 |
| C-H | CC(=O)NC1[CH]C(=O)N(N)CC1 + hydrogen atom, [H] | 94.7 |
| C-H | CC(=O)N[C]1CCN(N)C(=O)C1 + hydrogen atom, [H] | 94.9 |
| C-N | CC([NH])=O + NN1CC[CH]CC1=O | 95.9 |
| C-N | acetyl radical, C[C]=O + [NH]C1CCN(N)C(=O)C1 | 96.7 |
| C-H | [CH2]C(=O)NC1CCN(N)C(=O)C1 + hydrogen atom, [H] | 98.4 |
| C-H | CC(=O)NC1[CH]CN(N)C(=O)C1 + hydrogen atom, [H] | 101.3 |
| N-H | CC(=O)[N]C1CCN(N)C(=O)C1 + hydrogen atom, [H] | 107.7 |

## CC(=O)NC1CCN(O)C(=O)C1

| bond | radicals formed | bond dissociation enthalpy (kcal/mol) |
| --- | --- | --- |
| N-O | CC(=O)NC1CC[N]C(=O)C1 + hydroxyl radical, [OH] | 70.8 |
| O-H | CC(=O)NC1CCN([O])C(=O)C1 + hydrogen atom, [H] | 83.8 |
| C-C | methyl radical, [CH3] + O=[C]NC1CCN(O)C(=O)C1 | 88.6 |
| C-H | CC(=O)NC1C[CH]N(O)C(=O)C1 + hydrogen atom, [H] | 91.3 |
| C-H | CC(=O)NC1[CH]C(=O)N(O)CC1 + hydrogen atom, [H] | 94.5 |
| C-H | CC(=O)N[C]1CCN(O)C(=O)C1 + hydrogen atom, [H] | 94.9 |
| C-N | CC([NH])=O + O=C1C[CH]CCN1O | 95.7 |
| C-N | acetyl radical, C[C]=O + [NH]C1CCN(O)C(=O)C1 | 97.2 |
| C-H | [CH2]C(=O)NC1CCN(O)C(=O)C1 + hydrogen atom, [H] | 98.5 |
| C-H | CC(=O)NC1[CH]CN(O)C(=O)C1 + hydrogen atom, [H] | 101.3 |
| N-H | CC(=O)[N]C1CCN(O)C(=O)C1 + hydrogen atom, [H] | 107.7 |